Dissociation curves, calculated (gas phase, molecules kept rigid in the shapes that they have in contact, zero with the same shapes far apart, ±0.4 kJ/mol)

cyanide ([C-]#N) and OC=O, C···H

distance (Å): energy (kJ/mol)
- 1.23: -97.9
- 1.43: -149.1
- 1.63: -160.1
- 1.83: -153.9
- 2.03: -140.7
- 2.33: -118.5
- 2.63: -98.4
- 3.13: -72.6
- 3.63: -55.1
- 4.63: -34.7
- 5.63: -23.8
- 7.63: -13.6

CC(=N)B(O)O and ethylene (C=C), H···C

- 1.98: -7.1
- 2.18: -14.0
- 2.38: -15.7
- 2.58: -14.8
- 2.78: -12.9
- 3.08: -9.7
- 3.38: -7.0
- 3.88: -3.9
- 4.38: -2.2
- 5.38: -0.7
- 6.38: -0.3
- 8.38: 0.0

furan (c1ccoc1) and cyclopentadiene (C1=CCC=C1), C···C

- 3.04: -5.4
- 3.24: -11.1
- 3.44: -12.4
- 3.64: -11.7
- 3.84: -10.2
- 4.14: -7.8
- 4.44: -5.7
- 4.94: -3.4
- 5.44: -2.0
- 6.44: -0.8
- 7.44: -0.4
- 9.44: -0.1

CC(O)=S and furan (c1ccoc1), H···O

- 1.45: -4.6
- 1.65: -23.9
- 1.85: -27.9
- 2.05: -25.9
- 2.25: -22.0
- 2.55: -16.1
- 2.85: -11.4
- 3.35: -6.4
- 3.85: -3.7
- 4.85: -1.5
- 5.85: -0.7
- 7.85: -0.2

BrCC1CCC1 and methane (C), Br···C

- 3.62: -3.1
- 3.82: -5.5
- 4.02: -6.0
- 4.22: -5.6
- 4.42: -4.9
- 4.72: -3.8
- 5.02: -2.8
- 5.52: -1.7
- 6.02: -1.0
- 7.02: -0.4
- 8.02: -0.2
- 10.02: -0.1

OC[C@@H](O)CBr and N-methylacetamide (CNC(C)=O), O···H

- 1.57: -21.1
- 1.77: -42.6
- 1.97: -47.3
- 2.17: -44.7
- 2.37: -39.5
- 2.67: -31.1
- 2.97: -23.9
- 3.47: -15.5
- 3.97: -10.4
- 4.97: -5.2
- 5.97: -3.0
- 7.97: -1.3